## Geometry (computed, isolated molecules, Å, at the energy minimum)

24
C6H12N2O4
C 0.58 -1.83 2.07
H 1.74 1.07 -1.14
H 0.33 -0.33 -2.68
H 0.52 -3.31 0.53
H 0.36 -0.14 1.11
H -0.31 2.47 1.49
O 0.93 -2.41 -1.52
H -1.01 -3.07 1.40
C -0.15 -2.57 0.96
H 1.72 2.12 0.27
N -0.09 1.17 -0.13
C -0.88 0.64 -1.24
H -1.04 1.40 -2.01
O 0.98 -2.44 3.02
O 0.75 -0.52 1.93
H 0.94 2.66 -1.23
C 1.14 1.79 -0.59
H -1.79 1.62 1.01
C -0.89 2.12 0.64
N -0.24 -0.48 -1.87
C 0.10 -1.60 -1.17
H -1.19 2.99 0.04
O -0.64 -1.69 -0.04
H -1.84 0.34 -0.84

Structure: CN(C)CNC(=O)OCC(=O)O

33
C9H20N2O2
H 3.73 -1.67 -0.73
H -1.25 -1.43 -0.85
C 1.96 0.39 -0.34
H 2.78 -0.81 2.79
C -3.02 1.25 -1.79
N -1.41 -0.66 -0.23
O 0.75 -0.34 -0.57
C -4.92 0.11 -0.91
H 3.85 -2.19 0.96
H 2.47 0.42 -1.31
H 1.85 0.64 2.38
O -0.44 1.24 0.57
H -1.95 1.17 -2.01
H 4.80 0.09 1.54
H -5.16 0.93 -0.21
H -3.29 -1.11 0.53
C 2.85 -0.29 0.69
H -5.45 0.29 -1.84
N -3.50 0.01 -1.19
H -5.28 -0.83 -0.48
H -3.17 2.12 -1.14
C -0.37 0.19 -0.02
C 4.12 0.55 0.82
H 1.22 -0.95 1.97
H -3.54 1.41 -2.73
H 4.64 0.62 -0.14
H 3.89 1.56 1.17
C -2.77 -0.29 0.03
C 3.20 -1.70 0.23
H 2.31 -2.31 0.10
H -2.74 0.56 0.73
C 2.13 -0.35 2.04
H 1.72 1.41 -0.03

Structure: CN(C)CNC(=O)OCC(C)(C)C

24
C6H11F3N2O2
H 0.14 2.46 -0.97
H 2.91 1.55 -0.13
H 0.52 2.45 -2.70
F -1.75 -1.69 3.98
N 1.56 1.01 -1.61
C -1.88 -1.80 1.65
F -0.47 -0.35 2.87
H 1.69 3.08 -1.54
H 2.61 -0.19 -0.26
N -0.51 -0.23 -1.18
H -2.89 -2.20 1.68
C 2.15 0.79 -0.30
O 0.31 -1.91 0.13
H -1.29 0.40 -1.26
H 1.41 0.86 0.51
F -2.59 0.03 2.97
H 1.22 -1.00 -1.97
C -1.67 -0.94 2.88
C -0.55 -1.12 -0.16
H -1.14 -2.60 1.66
O -1.75 -1.00 0.49
H 0.35 0.13 -3.03
C 0.68 -0.06 -2.01
C 0.94 2.31 -1.71

Structure: CN(C)CNC(=O)OCC(F)(F)F

25
C6H13N3O3
N 0.76 0.95 -2.73
N -1.03 -0.74 0.70
O -0.97 -1.07 -1.49
H -1.89 0.17 -2.86
H -1.49 0.98 1.73
H 0.25 1.40 -1.99
H 0.58 2.01 1.28
O 0.64 -0.54 -4.45
C -1.10 -0.15 -0.51
C 0.19 -0.06 -3.42
H -0.86 -1.73 0.71
O -1.27 1.04 -0.71
C 1.13 1.12 1.56
C -1.12 -0.60 -2.83
C -0.98 0.04 1.94
H -1.54 -0.51 2.69
H -1.41 -1.46 -3.42
H 2.05 1.41 2.07
H 1.41 0.58 0.64
H 1.31 -1.53 2.00
C 1.04 -0.90 2.85
H 1.58 1.37 -3.13
N 0.33 0.31 2.46
H 0.42 -1.47 3.54
H 1.96 -0.62 3.36

Structure: CN(C)CNC(=O)OCC(N)=O

29
C7H17N3O2
C 2.16 0.38 0.07
H -3.94 -1.35 1.91
H 4.29 2.92 -0.01
H -2.04 -2.23 -1.68
C -2.62 -0.29 -0.06
H -2.35 -2.13 2.01
C 3.98 1.89 -0.14
H 0.72 2.54 -0.39
O -1.35 -0.01 0.62
H 0.70 0.37 1.59
C 1.77 2.63 -0.66
H 1.88 2.38 -1.72
H 2.89 -0.23 0.61
C -2.19 -2.58 -0.67
C -3.27 -2.06 1.42
O -0.24 -0.12 -1.36
H -2.69 -3.54 -0.69
N -3.04 -1.63 0.05
H -3.75 -3.03 1.41
H -2.50 -0.01 -1.10
N 0.85 0.15 0.63
C -0.25 0.00 -0.15
H -1.21 -2.71 -0.19
H -3.33 0.36 0.45
N 2.57 1.76 0.20
H 4.57 1.26 0.52
H 2.08 3.66 -0.51
H 2.12 0.04 -0.97
H 4.19 1.60 -1.18

Structure: CN(C)CNC(=O)OCN(C)C

21
C5H11BrN2O2
H 2.00 1.46 -3.77
H -2.48 1.06 1.56
C 1.10 0.85 -0.66
H 0.47 0.13 -2.45
C -0.04 0.22 1.30
O 0.05 0.18 -0.17
H -2.60 -0.11 0.24
Br 3.59 -0.25 -2.91
N -1.15 -0.54 1.73
H -1.82 -2.49 1.99
H -3.23 -0.52 1.85
O 1.93 1.44 -0.00
H 2.75 1.99 -2.22
C -2.43 -0.00 1.31
H -0.07 -2.32 1.82
H -1.12 -2.19 0.39
C -1.03 -1.96 1.46
H 0.88 -0.19 1.70
H -0.15 1.26 1.60
C 2.24 1.19 -2.75
N 1.09 0.81 -2.03

Structure: CN(C)COC(=O)NCBr